# Reaction enthalpies from bond strengths (calculated, gas phase, 298.15 K, bond dissociation enthalpies in kcal/mol, machine-learned potential, ±0.6 kcal/mol)

C#CCCC(=O)OC(C)COC + chlorine, ClCl → hydrogen chloride, Cl + C#CCCC(=O)OC(C)C(Cl)OC
Broken: H-C in C#CCCC(=O)OC(C)COC 95.0, Cl-Cl in chlorine, ClCl 57.8
Formed: H-Cl in hydrogen chloride, Cl 103.0, C-Cl in C#CCCC(=O)OC(C)C(Cl)OC 83.6
ΔH = 152.8 - 186.6 = -33.8 kcal/mol